Conformers, computed (gas phase, atoms numbered as in the SMILES, hydrogens last, ±0.1 kcal/mol)

FC(F)(F)O/C=C\N1CC[C@@H]2CCCC[C@@H]21

conformer: shape, ΔE (kcal/mol)
- 1: F1-C2-O5-C6 179°; C2-O5-C6-C7 102°; C6-C7-N8-C9 27°; C10 on C11 equatorial; N8 on C16 axial, 0.00
- 2: F1-C2-O5-C6 63°; C2-O5-C6-C7 -134°; C6-C7-N8-C9 31°; C10 on C11 equatorial; N8 on C16 axial, 0.05
- 3: F1-C2-O5-C6 178°; C2-O5-C6-C7 108°; C6-C7-N8-C9 15°; C10 on C11 axial; N8 on C16 equatorial, 1.13
- 4: F1-C2-O5-C6 61°; C2-O5-C6-C7 -135°; C6-C7-N8-C9 -174°; C10 on C11 axial; N8 on C16 equatorial, 1.38

FC(F)(F)O/C=C\N1CC[C@@H]2CCCC[C@H]21

- 1: F1-C2-O5-C6 178°; C2-O5-C6-C7 133°; C6-C7-N8-C9 -28°; C10 on C11 equatorial; N8 on C16 equatorial, 0.00
- 2: F1-C2-O5-C6 63°; C2-O5-C6-C7 -106°; C6-C7-N8-C9 -25°; C10 on C11 equatorial; N8 on C16 equatorial, 0.10
- 3: F1-C2-O5-C6 -178°; C2-O5-C6-C7 -117°; C6-C7-N8-C9 148°; C10 on C11 equatorial; N8 on C16 equatorial, 1.42